Calculated isomers (gas phase, 298.15 K, ±1.3 kJ/mol)

**C14H18N6OS**

isomer: enthalpy above the lowest of these (kJ/mol)
- C[C@H](c1nnc2c(n1)CCCCC2)[C@H]1N[C@H]1Oc1cnsn1: 5
- C[C@H](c1nnc2c(n1)CCCCC2)[C@@H]1N[C@@H]1Oc1cnsn1: 0
- C[C@H](c1nnc2c(n1)CCCCC2)[C@@H]1N[C@H]1Oc1cnsn1: 6
- C[C@H](c1nnc2c(n1)CCCCC2)[C@H]1N[C@@H]1Oc1cnsn1: 4

**C14H19NS**

- CC(C)/C(=N\[C@H]1CCSC1)c1ccccc1: 14
- CC(C)/C(=N/[C@H]1CCSC1)c1ccccc1: 0

**C12H21BrClN3O3Si**

- CC(=O)[C@H]1N[C@H](Cl)[C@]2([Si](C)(C)C/C(Br)=N\O)[C@@H](C[C@H]2N)O1: 0
- CC(=O)[C@H]1N[C@H](Cl)[C@]2([Si](C)(C)C/C(Br)=N/O)[C@@H](C[C@H]2N)O1: 0
- CC(=O)[C@H]1N[C@H](Cl)[C@@]2([Si](C)(C)C/C(Br)=N/O)[C@@H](N)C[C@@H]2O1: 70
- CC(=O)[C@H]1N[C@H](Cl)[C@]2([Si](C)(C)C/C(Br)=N\O)[C@@H](N)C[C@@H]2O1: 17